Bond strengths of C=CCSC=Cc1ccncc1, calculated (gas phase, 298.15 K, from a machine-learned potential, ±2 kJ/mol)

bond,radicals formed,bond dissociation enthalpy (kJ/mol)
C-S,allyl radical ([CH2]C=C) + [S]C=Cc1ccncc1,218.7
C-H,C=C[CH]SC=Cc1ccncc1 + hydrogen atom ([H]),346.6
C-S,C=CC[S] + [CH]=Cc1ccncc1,367.3
C-C,vinyl radical ([CH]=C) + [CH2]SC=Cc1ccncc1,394.8
C-H,C=CCS[C]=Cc1ccncc1 + hydrogen atom ([H]),431.1
C-H,C=CCSC=[C]c1ccncc1 + hydrogen atom ([H]),440.3
C-H,C=CCSC=Cc1c[c]ncc1 + hydrogen atom ([H]),451.3
C-H,C=[C]CSC=Cc1ccncc1 + hydrogen atom ([H]),451.3
C-H,C=CCSC=Cc1[c]cncc1 + hydrogen atom ([H]),464.9
C-H,[CH]=CCSC=Cc1ccncc1 + hydrogen atom ([H]),468.3
C-C,[CH]=CSCC=C + [c]1ccncc1,489.0